Computed enthalpies of isomers (isolated molecules, 298.15 K, machine-learned potential, ±0.19 kcal/mol)

C5H10N2O

isomer,enthalpy above the lowest of these (kcal/mol)
CC(=O)N[C@H]1N[C@H]1C,0.0
CC(=O)N[C@H]1N[C@@H]1C,0.1

C7H9NO2

isomer,enthalpy above the lowest of these (kcal/mol)
NC(=O)/C=C/C=C/[C@H]1CO1,0.0
NC(=O)/C=C\C=C\[C@H]1CO1,1.2
NC(=O)/C=C/C=C\[C@H]1CO1,1.4
NC(=O)/C=C\C=C/[C@H]1CO1,3.5